**Conformers (computed, gas phase, atoms numbered as in the SMILES, hydrogens last, ±0.1 kcal/mol)**

**CC(=O)Nc1ccncc1CO**

conformer: shape | relative energy (kcal/mol)
1: C1-C2-N4-C5 -174°; C2-N4-C5-C6 10°; C9-C10-C11-O12 126°; C10-C11-O12-H22 -59°; hydrogen bond N4-H···O12 2.05 Å | 0.00
2: C1-C2-N4-C5 169°; C2-N4-C5-C6 -123°; C9-C10-C11-O12 78°; C10-C11-O12-H22 66°; hydrogen bond O12-H···O3 1.94 Å | 2.57
3: C1-C2-N4-C5 5°; C2-N4-C5-C6 34°; C9-C10-C11-O12 122°; C10-C11-O12-H22 -61°; hydrogen bond N4-H···O12 2.13 Å | 3.77
4: C1-C2-N4-C5 179°; C2-N4-C5-C6 0°; C9-C10-C11-O12 179°; C10-C11-O12-H22 -179°; hydrogen bond N4-H···O12 1.83 Å | 4.45
5: C1-C2-N4-C5 -179°; C2-N4-C5-C6 -1°; C9-C10-C11-O12 1°; C10-C11-O12-H22 -179° | 5.88

**CC(=O)Nc1ccncc1Cc1ccccc1**

1: C1-C2-N4-C5 -178°; C2-N4-C5-C6 5°; C9-C10-C11-C12 119°; C10-C11-C12-C13 140° | 0.00
2: C1-C2-N4-C5 -175°; C2-N4-C5-C6 5°; C9-C10-C11-C12 119°; C10-C11-C12-C13 -42° | 0.05
3: C1-C2-N4-C5 -177°; C2-N4-C5-C6 -131°; C9-C10-C11-C12 -126°; C10-C11-C12-C13 -136° | 2.32
4: C1-C2-N4-C5 -178°; C2-N4-C5-C6 -1°; C9-C10-C11-C12 0°; C10-C11-C12-C13 90° | 2.89
5: C1-C2-N4-C5 4°; C2-N4-C5-C6 39°; C9-C10-C11-C12 114°; C10-C11-C12-C13 133° | 3.16

**CC(=O)Nc1ccncc1N(C)C**

1: C1-C2-N4-C5 -174°; C2-N4-C5-C6 3°; C9-C10-N11-C12 -96° | 0.00
2: C1-C2-N4-C5 0°; C2-N4-C5-C6 32°; C9-C10-N11-C12 24° | 3.22
3: C1-C2-N4-C5 3°; C2-N4-C5-C6 -122°; C9-C10-N11-C12 16° | 5.86
4: C1-C2-N4-C5 -178°; C2-N4-C5-C6 -1°; C9-C10-N11-C12 110° | 6.13

**CC(=O)Nc1ccncc1O**

1: C1-C2-N4-C5 -174°; C2-N4-C5-C6 146°; C9-C10-O11-H19 -150°; hydrogen bond O11-H···O3 1.67 Å | 0.00
2: C1-C2-N4-C5 177°; C2-N4-C5-C6 2°; C9-C10-O11-H19 0° | 1.52
3: C1-C2-N4-C5 0°; C2-N4-C5-C6 0°; C9-C10-O11-H19 1° | 5.68
4: C1-C2-N4-C5 -16°; C2-N4-C5-C6 -93°; C9-C10-O11-H19 -172° | 5.69

**CC(=O)Nc1ccncc1OC(C)=O**

1: C1-C2-N4-C5 178°; C2-N4-C5-C6 2°; C9-C10-O11-C12 -65°; C10-O11-C12-C13 177° | 0.00
2: C1-C2-N4-C5 180°; C2-N4-C5-C6 6°; C9-C10-O11-C12 -88°; C10-O11-C12-C13 6° | 2.38
3: C1-C2-N4-C5 -13°; C2-N4-C5-C6 68°; C9-C10-O11-C12 -109°; C10-O11-C12-C13 -177° | 2.49
4: C1-C2-N4-C5 12°; C2-N4-C5-C6 -64°; C9-C10-O11-C12 110°; C10-O11-C12-C13 177° | 2.54
5: C1-C2-N4-C5 -180°; C2-N4-C5-C6 0°; C9-C10-O11-C12 -180°; C10-O11-C12-C13 -180°; hydrogen bond N4-H···O14 1.72 Å | 4.68

**CC(=O)Nc1ccncc1S**

1: C1-C2-N4-C5 180°; C2-N4-C5-C6 1°; C9-C10-S11-H19 -99° | 0.00
2: C1-C2-N4-C5 173°; C2-N4-C5-C6 -123°; C9-C10-S11-H19 132° | 3.72
3: C1-C2-N4-C5 4°; C2-N4-C5-C6 30°; C9-C10-S11-H19 -120° | 4.10
4: C1-C2-N4-C5 -3°; C2-N4-C5-C6 12°; C9-C10-S11-H19 97° | 4.66